Calculated positions (Å) and forces (kcal/mol/Å, ±0.2), distorted molecules. Atoms in the order of the SMILES, hydrogens last

C=C[C@@H](O/C=C/c1cccs1)N(C)C:

Energy above the relaxed shape: 23.5 kcal/mol

atom x y z Fx Fy Fz
C1 -1.844 1.908 0.595 0.4 -0.3 -0.2
C2 -0.561 2.208 0.417 0.0 1.3 -0.7
C3 0.388 1.449 -0.466 -8.1 -0.6 -2.3
O4 -0.273 0.368 -1.155 0.7 1.3 -0.3
C5 -0.371 -0.827 -0.530 0.2 -0.3 0.3
C6 -0.165 -1.091 0.768 0.0 0.3 0.2
C7 -0.264 -2.421 1.345 0.1 0.2 -0.2
C8 -0.255 -2.730 2.681 0.0 -0.1 0.4
C9 -0.388 -4.121 2.939 -0.1 -0.7 0.0
C10 -0.490 -4.854 1.793 0.1 0.1 0.5
S11 -0.416 -3.858 0.398 -0.1 0.0 0.0
N12 1.021 2.310 -1.411 45.3 -21.7 -7.6
C13 2.120 1.656 -2.104 19.2 -12.7 13.1
C14 0.266 2.836 -2.462 -139.5 73.7 94.4
H15 -2.299 1.069 0.087 0.0 0.2 0.0
H16 -2.463 2.496 1.256 -0.1 0.0 0.0
H17 -0.110 3.050 0.929 -0.1 -0.1 -0.2
H18 1.178 1.003 0.148 0.7 1.6 -1.3
H19 -0.661 -1.601 -1.230 0.1 0.0 0.0
H20 0.053 -0.295 1.468 0.0 -0.2 -0.3
H21 -0.163 -1.977 3.450 -0.1 0.1 -0.1
H22 -0.407 -4.556 3.927 0.0 0.2 -0.5
H23 -0.598 -5.921 1.689 0.0 0.2 0.0
H24 1.778 0.860 -2.775 -0.2 0.4 0.9
H25 2.807 1.227 -1.376 2.8 -1.7 -1.3
H26 2.659 2.396 -2.692 0.2 0.1 0.5
H27 0.648 3.687 -2.922 30.1 21.3 -24.5
H28 -0.706 3.420 -1.819 51.3 -30.6 -41.7
H29 -0.325 2.210 -3.057 -2.7 -32.1 -29.2

C[C@@H]1C=CCC[C@H]1c1ccc(C#N)cc1:

Energy above the relaxed shape: 15.5 kcal/mol

atom x y z Fx Fy Fz
C1 -1.697 -0.042 -1.846 31.9 6.7 -6.1
C2 -1.651 0.211 -0.357 5.5 -35.2 15.7
C3 -2.779 1.079 0.093 15.2 20.6 15.4
C4 -2.658 2.049 1.012 23.2 -12.4 -16.1
C5 -1.338 2.323 1.692 -54.1 -0.3 60.7
C6 -0.427 1.180 1.622 87.8 0.3 -55.9
C7 -0.256 0.724 0.103 -47.5 10.0 24.4
C8 0.807 -0.270 -0.101 17.9 5.3 -8.3
C9 0.818 -1.473 0.570 -13.9 -45.1 29.7
C10 1.848 -2.411 0.395 -8.3 -7.5 11.1
C11 2.895 -2.113 -0.463 -2.1 13.8 -6.3
C12 3.941 -3.053 -0.641 57.8 -49.6 -12.7
N13 4.817 -3.835 -0.806 -46.8 41.6 9.5
C14 2.922 -0.887 -1.151 -16.5 -2.0 9.1
C15 1.874 0.022 -0.968 12.1 -77.4 36.3
H16 -0.877 -0.699 -2.182 -8.9 2.2 5.9
H17 -2.619 -0.436 -2.186 -22.4 -12.4 -3.7
H18 -1.552 0.893 -2.368 0.7 9.6 -5.1
H19 -1.818 -0.787 0.145 5.6 15.9 -8.0
H20 -3.718 0.928 -0.374 -18.1 -5.1 -8.8
H21 -3.483 2.676 1.251 -13.2 8.0 4.0
H22 -0.916 3.237 1.381 14.7 23.9 -15.4
H23 -1.578 2.498 2.790 5.4 -1.4 -24.7
H24 -0.711 0.338 2.181 -15.5 -23.3 18.9
H25 0.638 1.436 1.938 -31.1 -2.3 -0.5
H26 -0.053 1.601 -0.503 4.2 7.4 -0.2
H27 0.003 -1.797 1.283 20.0 17.5 -21.7
H28 1.867 -3.388 0.926 -4.6 22.1 -9.4
H29 3.741 -0.670 -1.813 2.7 2.1 -2.1
H30 1.934 0.905 -1.445 -1.5 67.1 -35.6

CC#C/C=C(\O)CCF:

Energy above the relaxed shape: 147.7 kcal/mol

atom x y z Fx Fy Fz
C1 -2.901 0.215 2.741 -38.1 91.5 -105.5
C2 -2.034 -0.133 1.581 -395.6 175.9 477.8
C3 -1.367 -0.435 0.839 441.6 -205.3 -510.8
C4 -0.349 -0.869 -0.317 -159.0 -21.0 81.4
C5 0.778 -0.286 -0.282 106.5 11.9 -79.3
O6 1.138 0.690 0.585 80.8 -23.5 -64.5
C7 1.809 -0.636 -1.537 130.9 329.9 320.5
C8 2.067 0.733 -2.245 -132.2 -282.8 -158.3
F9 2.991 0.336 -3.171 28.9 14.9 -32.5
H10 -3.172 -0.592 3.316 -5.9 -33.9 37.7
H11 -2.571 1.177 3.194 1.2 -28.4 7.8
H12 -3.896 0.615 2.176 41.5 -25.1 35.0
H13 -0.733 -1.653 -0.968 13.6 10.4 1.1
H14 0.425 0.861 1.109 -72.6 17.3 55.9
H15 2.752 -0.895 -0.899 -28.2 5.6 -36.2
H16 1.539 -1.322 -1.983 -115.5 -266.8 -191.3
H17 1.112 0.849 -2.779 9.8 26.9 3.8
H18 2.404 1.386 -1.742 92.2 202.7 157.4

OC(O)(Br)CCCl:

Energy above the relaxed shape: 2.9 kcal/mol

atom x y z Fx Fy Fz
O1 0.904 0.992 1.209 10.3 27.0 -16.5
C2 0.444 -0.217 0.865 -32.2 -34.7 3.0
O3 0.052 -0.896 2.008 16.8 14.7 -2.0
Br4 1.915 -1.321 0.006 3.4 1.9 -1.1
C5 -0.776 -0.243 -0.072 25.1 -23.5 -24.7
C6 -0.507 0.151 -1.529 17.2 7.9 21.7
Cl7 0.073 1.867 -1.714 0.5 -7.7 4.9
H8 1.006 1.520 0.385 -0.3 -6.5 15.8
H9 0.725 -0.661 2.669 -8.2 -5.9 -1.6
H10 -1.497 0.412 0.353 -16.4 9.7 10.1
H11 -1.151 -1.299 -0.099 5.5 21.6 3.8
H12 -1.398 0.137 -2.089 -23.8 -3.7 -13.4
H13 0.245 -0.473 -1.991 2.0 -0.7 0.1